Conformers (computed, gas phase, atoms numbered as in the SMILES, hydrogens last, from a machine-learned potential, ±0.4 kJ/mol)

O=C(C[N+](=O)[O-])C(=O)C[N+](=O)[O-]:

conformer	shape	energy above the lowest (kJ/mol)
1	O1-C2-C3-N4 114°; C2-C3-N4-O5 -16°; O1-C2-C7-O8 179°; C2-C7-C9-N10 66°; C7-C9-N10-O11 -164°	0.00
2	O1-C2-C3-N4 -4°; C2-C3-N4-O5 94°; O1-C2-C7-O8 156°; C2-C7-C9-N10 -65°; C7-C9-N10-O11 -8°	0.83
3	O1-C2-C3-N4 0°; C2-C3-N4-O5 89°; O1-C2-C7-O8 -179°; C2-C7-C9-N10 -180°; C7-C9-N10-O11 -89°	3.39

O=C(C[SiH3])C(=O)CCCO:

conformer	shape	energy above the lowest (kJ/mol)
1	O1-C2-C3-Si4 101°; O1-C2-C5-O6 172°; C2-C5-C7-C8 -60°; C5-C7-C8-C9 -47°; C7-C8-C9-O10 68°	0.00
2	O1-C2-C3-Si4 84°; O1-C2-C5-O6 -157°; C2-C5-C7-C8 59°; C5-C7-C8-C9 55°; C7-C8-C9-O10 -68°	2.29
3	O1-C2-C3-Si4 90°; O1-C2-C5-O6 -175°; C2-C5-C7-C8 170°; C5-C7-C8-C9 -81°; C7-C8-C9-O10 51°	2.81
4	O1-C2-C3-Si4 -91°; O1-C2-C5-O6 177°; C2-C5-C7-C8 87°; C5-C7-C8-C9 52°; C7-C8-C9-O10 51°; hydrogen bond O10-H···O6 2.27 Å	3.54
5	O1-C2-C3-Si4 92°; O1-C2-C5-O6 173°; C2-C5-C7-C8 -175°; C5-C7-C8-C9 71°; C7-C8-C9-O10 60°	4.99